# Isomers (computed, isolated molecules, 298.15 K, ±0.6 kcal/mol)

## C10H15N5O

{"isomer": "CC(=O)N[C@H]1NCCc2ccc(NN)nc21", "enthalpy_above_the_lowest_of_these_kcal_per_mol": 0.0}
{"isomer": "O=C(Nc1ccnnn1)NC1CCCCC1", "enthalpy_above_the_lowest_of_these_kcal_per_mol": 11.1}
{"isomer": "CN(c1nnon1)[C@H]1CC[C@H]1/N=C/C1CC1", "enthalpy_above_the_lowest_of_these_kcal_per_mol": 108.2}

## C9H16N2

{"isomer": "C=C[C@](N)(C#N)CC(C)(C)C", "enthalpy_above_the_lowest_of_these_kcal_per_mol": 0.0}
{"isomer": "CC(C)[C@](N)(C#N)CC1CC1", "enthalpy_above_the_lowest_of_these_kcal_per_mol": 2.7}